## Bond lengths and angles, computed (gas phase, atoms numbered as in the SMILES, hydrogens last)

### COc1ccc(Cl)s1

bond,length (Å)
C1-O2,1.420
O2-C3,1.346
C3:C4,1.364
C4:C5,1.431
C5:C6,1.356
C6-Cl7,1.711
C6:S8,1.728
S8:C3,1.731
C1-H9,1.090
C1-H10,1.084
C1-H11,1.091
C4-H12,1.077
C5-H13,1.078

angle,value (degrees)
C1-O2-C3,114.2
O2-C3-C4,131.0
O2-C3-S8,116.3
C4-C3-S8,112.7
C3-C4-C5,111.8
C4-C5-C6,112.3
C5-C6-Cl7,127.4
C5-C6-S8,112.8
Cl7-C6-S8,119.8
C6-S8-C3,90.3

### CSC/C(CC#N)=N\O

bond,length (Å)
C1-S2,1.801
S2-C3,1.813
C3-C4,1.494
C4-C5,1.506
C5-C6,1.464
C6#N7,1.156
C4=N8,1.278
N8-O9,1.401
C1-H10,1.087
C1-H11,1.087
C1-H12,1.088
C3-H13,1.085
C3-H14,1.090
C5-H15,1.091
C5-H16,1.088
O9-H17,0.960

angle,value (degrees)
C1-S2-C3,99.4
S2-C3-C4,110.8
C3-C4-C5,118.9
C3-C4-N8,126.2
C5-C4-N8,114.9
C4-C5-C6,111.3
C5-C6-N7,178.5
C4-N8-O9,112.1

### C[S@@](=O)C(=O)CC(=O)c1ccncc1

bond,length (Å)
C1-S2,1.799
S2=O3,1.488
S2-C4,1.859
C4=O5,1.195
C4-C6,1.507
C6-C7,1.522
C7=O8,1.213
C7-C9,1.490
C9:C10,1.390
C10:C11,1.390
C11:N12,1.335
N12:C13,1.336
C13:C14,1.388
C14:C9,1.392
C1-H15,1.087
C1-H16,1.087
C1-H17,1.088
C6-H18,1.088
C6-H19,1.090
C10-H20,1.080
C11-H21,1.082
C13-H22,1.082
C14-H23,1.080

angle,value (degrees)
C1-S2-O3,108.7
C1-S2-C4,94.5
O3-S2-C4,105.3
S2-C4-O5,120.8
S2-C4-C6,111.6
O5-C4-C6,127.5
C4-C6-C7,109.3
C6-C7-O8,119.3
C6-C7-C9,119.2
O8-C7-C9,121.3
C7-C9-C10,123.1
C7-C9-C14,118.4
C10-C9-C14,118.4
C9-C10-C11,118.4

### C#CCCNC(C)=O

bond,length (Å)
C1#C2,1.206
C2-C3,1.461
C3-C4,1.531
C4-N5,1.445
N5-C6,1.362
C6-C7,1.508
C6=O8,1.219
C1-H9,1.061
C3-H10,1.090
C3-H11,1.091
C4-H12,1.088
C4-H13,1.087
N5-H14,1.004
C7-H15,1.088
C7-H16,1.088
C7-H17,1.086

angle,value (degrees)
C1-C2-C3,177.4
C2-C3-C4,111.6
C3-C4-N5,112.5
C4-N5-C6,120.3
N5-C6-C7,115.7
N5-C6-O8,122.0
C7-C6-O8,122.3

### C[C@@H]1C[C@@H](NN)C[C@@H]1[C@H](N)C(=O)[C@@H]1NCCC[C@H]1N

bond,length (Å)
C1-C2,1.524
C2-C3,1.538
C3-C4,1.542
C4-N5,1.463
N5-N6,1.430
C4-C7,1.533
C7-C8,1.531
C8-C9,1.530
C9-N10,1.456
C9-C11,1.523
C11=O12,1.215
C11-C13,1.520
C13-N14,1.464
N14-C15,1.463
C15-C16,1.526
C16-C17,1.525
C17-C18,1.522
C18-N19,1.461
C8-C2,1.537
C18-C13,1.524
C1-H20,1.090
C1-H21,1.092
C1-H22,1.089
C2-H23,1.089
C3-H24,1.089
C3-H25,1.089
C4-H26,1.098
N5-H27,1.015
N6-H28,1.016
N6-H29,1.010
C7-H30,1.092
C7-H31,1.092
C8-H32,1.096
C9-H33,1.091
N10-H34,1.014
N10-H35,1.013
C13-H36,1.095
N14-H37,1.015
C15-H38,1.090
C15-H39,1.093
C16-H40,1.094
C16-H41,1.091
C17-H42,1.094
C17-H43,1.093
C18-H44,1.098
N19-H45,1.013
N19-H46,1.012

angle,value (degrees)
C1-C2-C3,112.0
C1-C2-C8,113.3
C3-C2-C8,102.2
C2-C3-C4,106.7
C3-C4-N5,110.3
C3-C4-C7,105.7
N5-C4-C7,108.4
C4-N5-N6,109.6
C4-C7-C8,104.3
C7-C8-C9,115.2
C7-C8-C2,103.1
C9-C8-C2,115.3
C8-C9-N10,109.7
C8-C9-C11,107.7

### C[C@@H]1C[C@@H](NN)C[C@@H]1[C@H](N)C(=O)[C@H]1NCCC[C@@H]1N

bond,length (Å)
C1-C2,1.524
C2-C3,1.533
C3-C4,1.540
C4-N5,1.461
N5-N6,1.430
C4-C7,1.536
C7-C8,1.533
C8-C9,1.520
C9-N10,1.466
C9-C11,1.529
C11=O12,1.214
C11-C13,1.523
C13-N14,1.462
N14-C15,1.462
C15-C16,1.523
C16-C17,1.523
C17-C18,1.523
C18-N19,1.456
C8-C2,1.537
C18-C13,1.532
C1-H20,1.090
C1-H21,1.091
C1-H22,1.089
C2-H23,1.090
C3-H24,1.090
C3-H25,1.093
C4-H26,1.097
N5-H27,1.015
N6-H28,1.010
N6-H29,1.016
C7-H30,1.089
C7-H31,1.091
C8-H32,1.095
C9-H33,1.090
N10-H34,1.014
N10-H35,1.013
C13-H36,1.101
N14-H37,1.015
C15-H38,1.094
C15-H39,1.090
C16-H40,1.092
C16-H41,1.094
C17-H42,1.090
C17-H43,1.097
C18-H44,1.094
N19-H45,1.013
N19-H46,1.011

angle,value (degrees)
C1-C2-C3,111.8
C1-C2-C8,113.3
C3-C2-C8,101.4
C2-C3-C4,106.1
C3-C4-N5,109.0
C3-C4-C7,105.8
N5-C4-C7,110.8
C4-N5-N6,109.8
C4-C7-C8,105.2
C7-C8-C9,113.7
C7-C8-C2,103.7
C9-C8-C2,115.4
C8-C9-N10,110.0
C8-C9-C11,110.2